Deprotonation enthalpies of C#CC(C)CCOC(C)=O (calculated, isolated molecules, 298.15 K, from a machine-learned potential, ±0.5 kcal/mol)

ion formed	atom	deprotonation enthalpy (kcal/mol)
C#CC(C)CCOC([CH2-])=O	C	369.0
[C-]#CC(C)CCOC(C)=O	C	375.5